**Electron affinities of radicals, calculated (isolated molecules, 298.15 K, ±2 kJ/mol)**

| radical | anion | electron affinity (kJ/mol) |
| --- | --- | --- |
| CN(C)[CH]C(=O)N(C)Cc1ccccc1 | CN(C)[CH-]C(=O)N(C)Cc1ccccc1 | 114 |
| CN(C)C([NH])NC(=O)c1ccccc1 | CN(C)C([NH-])NC(=O)c1ccccc1 | 167 |
| CN(C)C(N)[N]C(=O)c1ccccc1 | CN(C)C(N)[N-]C(=O)c1ccccc1 | 300 |